## Calculated vibrations of COC(=O)C[C@H](c1csnn1)[C@H]1[C@@H](N)[C@H](OC)C[C@@H]2CC[C@@]21C, C16H25N3O3S (gas phase, harmonic)

Frequencies (harmonic, cm-1): 21, 27, 42, 52, 56, 62, 88, 115, 128, 138, 155, 165, 178, 185, 209, 219, 239, 250, 265, 279, 281, 303, 309, 317, 321, 373, 385, 415, 457, 466, 484, 491, 515, 550, 573, 592, 627, 646, 683, 716, 721, 737, 773, 797, 818, 825, 866, 884, 896, 906, 920, 925, 952, 956, 971, 981, 992, 1010, 1025, 1037, 1054, 1062, 1073, 1089, 1117, 1123, 1143, 1149, 1160, 1177, 1182, 1186, 1189, 1193, 1201, 1220, 1229, 1229, 1236, 1248, 1257, 1277, 1280, 1282, 1287, 1306, 1312, 1323, 1334, 1349, 1358, 1368, 1381, 1391, 1405, 1409, 1412, 1436, 1477, 1479, 1480, 1484, 1497, 1501, 1503, 1504, 1504, 1508, 1517, 1520, 1526, 1673, 1790, 2966, 2987, 2992, 2999, 3028, 3036, 3047, 3047, 3052, 3066, 3066, 3072, 3086, 3090, 3092, 3099, 3123, 3128, 3133, 3138, 3148, 3183, 3258, 3472, 3552
Zero-point energy: 1068 kJ/mol
Entropy at 298.15 K (vibrations below 60 cm^-1 counted as 60): 665.1 J/(mol K)
Rotational constants (GHz): 0.312, 0.200, 0.142